One bond to hydrogen stretched or pressed: calculated positions (Å) and forces (eV/Å, ±0.009); atoms in the order of the SMILES, hydrogens last

molecule        bond    relaxed length (Å)  length (Å)  force on H, away from its neighbour (eV/Å)  energy above the relaxed shape (eV)
C=C(C)COCB(O)O  C3–H12  1.088               1.197       -2.673                                      0.161

## C=C(C)COCB(O)O

Positions:
C1 1.724 -2.002 0.546
C2 1.332 -0.748 0.778
C3 0.798 -0.289 2.100
C4 1.417 0.299 -0.297
O5 0.184 0.968 -0.507
C6 -0.827 0.122 -1.045
B7 -2.133 0.992 -1.223
O8 -2.132 2.304 -0.872
O9 -3.253 0.412 -1.725
H10 1.695 -2.755 1.321
H11 2.087 -2.301 -0.429
H12 0.796 -1.180 2.899
H13 1.397 0.533 2.493
H14 -0.220 0.087 1.992
H15 2.121 1.079 -0.002
H16 1.763 -0.149 -1.234
H17 -1.012 -0.733 -0.385
H18 -0.497 -0.298 -2.004
H19 -1.259 2.544 -0.547
H20 -3.981 1.034 -1.789

Forces:
C1 -0.004 0.015 -0.044
C2 0.014 -0.132 0.090
C3 -0.004 -1.791 1.582
C4 -0.028 0.022 -0.029
O5 0.020 0.011 0.021
C6 -0.009 -0.010 -0.022
B7 0.036 0.005 0.006
O8 -0.008 -0.003 -0.008
O9 -0.029 -0.007 -0.014
H10 0.004 0.007 0.009
H11 0.000 0.004 0.009
H12 -0.002 1.998 -1.776
H13 0.010 -0.060 0.067
H14 -0.002 -0.069 0.063
H15 0.004 0.008 0.001
H16 0.002 -0.003 0.026
H17 -0.005 -0.007 0.003
H18 -0.008 0.007 0.009
H19 0.006 0.005 0.007
H20 0.006 -0.001 0.004